Computed conformers (isolated molecules, atoms numbered as in the SMILES, hydrogens last, ±0.4 kJ/mol)

CC(C)(C)[C@@]12CCO[C@@H]1[C@H](C=O)CN2:

conformer: shape, energy above the lowest (kJ/mol)
- 1: C1-C2-C5-C6 -174°; C9-C10-C11-O12 -127°, 0.0
- 2: C1-C2-C5-C6 67°; C9-C10-C11-O12 120°, 6.8
- 3: C1-C2-C5-C6 -62°; C9-C10-C11-O12 114°, 11.7
- 4: C1-C2-C5-C6 -176°; C9-C10-C11-O12 -133°, 21.1

CC(C)(C)[C@@]12CCO[C@H]1[C@H](C=O)CN2:

- 1: C1-C2-C5-C6 71°; C9-C10-C11-O12 138°, 0.0
- 2: C1-C2-C5-C6 -171°; C9-C10-C11-O12 -81°, 1.0